**Calculated heats of reaction (isolated molecules, 298.15 K, ±4 kJ/mol)**

{"reaction": "CC(=O)N(O)c1cc2ccncc2cc1C(C)C + ClCl (chlorine) → CC(=O)N(O)c1c(C(C)C)cc2cnccc2c1Cl + Cl (hydrogen chloride)", "type": "chlorination of the aromatic ring", "heat_of_reaction_kj_per_mol": -117, "gibbs_energy_of_reaction_kj_per_mol": -115}
{"reaction": "CC(=O)OOC(=O)CCO → CC(=O)OOC(=O)CC=O + [H][H] (hydrogen)", "type": "loss of hydrogen from the alcohol", "heat_of_reaction_kj_per_mol": 93, "gibbs_energy_of_reaction_kj_per_mol": 52}
{"reaction": "CC=CCC(=O)O + BrBr (bromine) → CC(Br)C(Br)CC(=O)O", "type": "addition of bromine to the C=C bond", "heat_of_reaction_kj_per_mol": -123, "gibbs_energy_of_reaction_kj_per_mol": -72}
{"reaction": "O=C(Cc1cccs1)ON=CB(O)O + ClCl (chlorine) → O=C(ON=CB(O)O)C(Cl)c1cccs1 + Cl (hydrogen chloride)", "type": "chlorination of a saturated carbon", "heat_of_reaction_kj_per_mol": -105, "gibbs_energy_of_reaction_kj_per_mol": -105}
{"reaction": "Nc1c(C(F)(F)F)cc(C=O)c(C(F)(F)F)c1C=NO + C (methane) → C=NO + Cc1c(N)c(C(F)(F)F)cc(C=O)c1C(F)(F)F", "type": "exchange of groups with methane", "heat_of_reaction_kj_per_mol": 34, "gibbs_energy_of_reaction_kj_per_mol": 25}
{"reaction": "O=C1OCC1c1ccc(F)cc1 + O[N+](=O)[O-] (nitric acid) → O=C1OCC1c1ccc(F)cc1[N+](=O)[O-] + O (water)", "type": "nitration of the aromatic ring with nitric acid", "heat_of_reaction_kj_per_mol": -116, "gibbs_energy_of_reaction_kj_per_mol": -108}
{"reaction": "COC(=O)C(C)CN + ClCl (chlorine) → CC(CN)C(=O)OCCl + Cl (hydrogen chloride)", "type": "chlorination of a saturated carbon", "heat_of_reaction_kj_per_mol": -113, "gibbs_energy_of_reaction_kj_per_mol": -112}
{"reaction": "CP(C)C=COCc1ccc(C#N)cc1 + ClCl (chlorine) → CP(C)C=COCc1ccc(C#N)cc1Cl + Cl (hydrogen chloride)", "type": "chlorination of the aromatic ring", "heat_of_reaction_kj_per_mol": -120, "gibbs_energy_of_reaction_kj_per_mol": -118}
{"reaction": "NC(=O)c1ccco1 (2-carbamoylfuran) + ClCl (chlorine) → NC(=O)c1occc1Cl + Cl (hydrogen chloride)", "type": "chlorination of the aromatic ring", "heat_of_reaction_kj_per_mol": -101, "gibbs_energy_of_reaction_kj_per_mol": -99}
{"reaction": "O=C(NC1CC2CCCC2N1)N1CCCc2ccccc21 + O (water) → NC1CC2CCCC2N1 + O=C(O)N1CCCc2ccccc21", "type": "hydrolysis of the C(=O)-N bond", "heat_of_reaction_kj_per_mol": 24, "gibbs_energy_of_reaction_kj_per_mol": 16}